Enthalpies of homolysis, calculated (gas phase, 298.15 K, ±0.5 kcal/mol)

COC(=O)CN=C(CN)OC:

bond	radicals formed	enthalpy of homolysis (kcal/mol)
C-O	[CH3] + COC(CN)=NCC([O])=O	88.6
C-O	C[O] + COC(CN)=NC[C]=O	100.4
C-C	CO[C]=O + [CH2]N=C(CN)OC	83.7
C-N	[CH2]C(=O)OC + COC(=[N])CN	75.8
C-C	CO[C]=NCC(=O)OC + [CH2]N	88.5
C-N	[CH2]C(=NCC(=O)OC)OC + [NH2]	80.4
C-O	COC(=O)CN=[C]CN + C[O]	97.5
C-O	COC(=O)CN=C([O])CN + [CH3]	71.3
C-H	[CH2]OC(=O)CN=C(CN)OC + [H]	101.3
C-H	COC(=O)[CH]N=C(CN)OC + [H]	83.5
C-H	COC(=O)CN=C([CH]N)OC + [H]	82.7
N-H	COC(=O)CN=C(C[NH])OC + [H]	101.7
C-H	[CH2]OC(CN)=NCC(=O)OC + [H]	99.1

COC(=O)CN=C(C[Si](C)(C)C)OC:

bond	radicals formed	enthalpy of homolysis (kcal/mol)
C-O	[CH3] + COC(C[Si](C)(C)C)=NCC([O])=O	87.8
C-O	C[O] + COC(C[Si](C)(C)C)=NC[C]=O	99.9
C-C	CO[C]=O + [CH2]N=C(C[Si](C)(C)C)OC	82.3
C-N	[CH2]C(=O)OC + COC(=[N])C[Si](C)(C)C	76.6
C-C	CO[C]=NCC(=O)OC + [CH2][Si](C)(C)C	96.4
C-Si	[CH2]C(=NCC(=O)OC)OC + C[Si](C)C	88.3
C-Si	COC(=O)CN=C(C[Si](C)C)OC + [CH3]	93.1
C-O	COC(=O)CN=[C]C[Si](C)(C)C + C[O]	96.6
C-O	COC(=O)CN=C([O])C[Si](C)(C)C + [CH3]	71.9
C-H	[CH2]OC(=O)CN=C(C[Si](C)(C)C)OC + [H]	99.6
C-H	COC(=O)[CH]N=C(C[Si](C)(C)C)OC + [H]	83.5
C-H	COC(=O)CN=C([CH][Si](C)(C)C)OC + [H]	94.6
C-H	[CH2][Si](C)(C)CC(=NCC(=O)OC)OC + [H]	101.4
C-H	[CH2]OC(C[Si](C)(C)C)=NCC(=O)OC + [H]	100.4

COC(C)=NCB(O)O:

bond	radicals formed	enthalpy of homolysis (kcal/mol)
C-O	[CH3] + CC([O])=NCB(O)O	68.3
C-O	C[O] + C[C]=NCB(O)O	97.1
C-C	CO[C]=NCB(O)O + [CH3]	96.5
C-N	COC(C)=[N] + [CH2]B(O)O	77.5
C-B	[CH2]N=C(C)OC + O[B]O	94.5
B-O	COC(C)=NC[B]O + [OH]	150.8
C-H	[CH2]OC(C)=NCB(O)O + [H]	99.4
C-H	[CH2]C(=NCB(O)O)OC + [H]	95.7
C-H	COC(C)=N[CH]B(O)O + [H]	84.3
O-H	COC(C)=NCB([O])O + [H]	115.5

COC(C)=NCC(C)(C)C:

bond	radicals formed	enthalpy of homolysis (kcal/mol)
C-O	[CH3] + CC([O])=NCC(C)(C)C	71.7
C-O	C[O] + C[C]=NCC(C)(C)C	96.2
C-C	CO[C]=NCC(C)(C)C + [CH3]	94.9
C-N	COC(C)=[N] + [CH2]C(C)(C)C	81.7
C-C	[CH2]N=C(C)OC + C[C](C)C	77.2
C-C	COC(C)=NC[C](C)C + [CH3]	89.0
C-H	[CH2]OC(C)=NCC(C)(C)C + [H]	98.9
C-H	[CH2]C(=NCC(C)(C)C)OC + [H]	95.5
C-H	COC(C)=N[CH]C(C)(C)C + [H]	88.6
C-H	[CH2]C(C)(C)CN=C(C)OC + [H]	102.5